**Enthalpies of isomers (computed, gas phase, 298.15 K)**

C10H11N3S (±3 kJ/mol)

isomer: relative enthalpy (kJ/mol)
- Cc1ccc(N(C)c2ncsn2)cc1: 0.0
- CCc1c(SC)ccc2ncnnc12: 83.2
- C(#C[C@@]12CCC[C@@H]1CC2)c1nnsn1: 285.1

C15H22BrN3O2S (±1.3 kJ/mol)

- O=S(=O)(N[C@@H]1C[C@@H]2CC[C@@]23CCCC[C@@H]13)c1cc(CBr)[nH]n1: 0.0
- O=S(=O)(N[C@@H]1C[C@@H]2CC[C@@]23CCCC[C@H]13)c1cc(CBr)[nH]n1: 9.6
- O=S(=O)(N[C@@H]1C[C@@H]2CC[C@]23CCCC[C@@H]13)c1cc(CBr)[nH]n1: 203.8
- O=S(=O)(N[C@@H]1C[C@H]2CC[C@@]23CCCC[C@H]13)c1cc(CBr)[nH]n1: 208.8

C6H7NO4S (±2 kJ/mol)

- CS(=O)(=O)[C@@H]1COC(=O)[C@H]1C#N: 0.0
- O=[N+]([O-])CC(O)(O)c1cccs1: 196.8

C7H7BrN2O4S (±3 kJ/mol)

- COC(=O)c1cc(Br)nc(S(C)(=O)=O)n1: 0.0
- O=[N+]([O-])CNS(=O)(=O)c1cccc(Br)c1: 214.8
- O=[N+]([O-])c1cccc(S(=O)(=O)NCBr)c1: 215.6

C18H18O2 (±4 kJ/mol)

- O=C(O[C@@H]1CCCc2ccccc2C1)c1ccccc1: 0.0
- O[C@@H](c1ccc2c(c1)COCC2)[C@H]1Cc2ccccc21: 193.2

C8H7NO (±1.9 kJ/mol)

- c1coc(-n2cccc2)c1: 0.0
- C#Cc1ncccc1OC: 120.9

C6H11NO2 (±0.8 kJ/mol)

- COC(=O)/C=C/CCN: 0.0
- COC(=O)/C=C\CCN: 5.4

C6H8S (±0.7 kJ/mol)

- C#CC[C@@H]1C[C@H]1S: 0.0
- C#CC[C@@H]1C[C@@H]1S: 0.5